## Enthalpies of homolysis, calculated (gas phase, 298.15 K, ±0.5 kcal/mol)

### O=CC1CC(C=O)C(=O)O1

bond: radicals formed; enthalpy of homolysis (kcal/mol)
- C-C: [CH]=O + O=CC1C[CH]OC1=O; 79.3
- C-C: O=CC1C[CH]C(=O)O1 + [CH]=O; 76.5
- C-H: O=[C]C1CC(C=O)C(=O)O1 + [H]; 90.4
- C-H: O=C[C]1CC(C=O)C(=O)O1 + [H]; 84.2
- C-H: O=CC1[CH]C(C=O)C(=O)O1 + [H]; 99.6
- C-H: O=C[C]1CC(C=O)OC1=O + [H]; 88.3
- C-H: O=[C]C1CC(C=O)OC1=O + [H]; 91.8

### CC(CC1CO1)OC(=O)CC1CC1

- C-C: [CH3] + O=C(CC1CC1)O[CH]CC1CO1; 90.3
- C-C: C[CH]OC(=O)CC1CC1 + [CH2]C1CO1; 87.0
- C-C: [CH2]C(C)OC(=O)CC1CC1 + [CH]1CO1; 97.2
- C-O: C[CH]CC1CO1 + [O]C(=O)CC1CC1; 90.7
- C-O: CC([O])CC1CO1 + O=[C]CC1CC1; 101.1
- C-C: CC(CC1CO1)O[C]=O + [CH2]C1CC1; 89.8
- C-C: [CH2]C(=O)OC(C)CC1CO1 + [CH]1CC1; 94.8
- C-H: [CH2]C(CC1CO1)OC(=O)CC1CC1 + [H]; 103.1
- C-H: C[C](CC1CO1)OC(=O)CC1CC1 + [H]; 99.0
- C-H: CC([CH]C1CO1)OC(=O)CC1CC1 + [H]; 97.8
- C-H: CC(C[C]1CO1)OC(=O)CC1CC1 + [H]; 102.7
- C-H: CC(CC1[CH]O1)OC(=O)CC1CC1 + [H]; 103.8
- C-H: CC(CC1CO1)OC(=O)[CH]C1CC1 + [H]; 91.0
- C-H: CC(CC1CO1)OC(=O)C[C]1CC1 + [H]; 107.1
- C-H: CC(CC1CO1)OC(=O)CC1[CH]C1 + [H]; 108.9